Conformers (computed, isolated molecules, atoms numbered as in the SMILES, hydrogens last, ±0.4 kJ/mol):

**C=C[C@H](S/C=C\CC(=O)O)c1cccs1**

conformer,shape,energy above the lowest (kJ/mol)
1,C1-C2-C3-S4 -113°; C2-C3-S4-C5 62°; C3-S4-C5-C6 150°; C5-C6-C7-C8 -149°; C6-C7-C8-O9 -7°,0.00
2,C1-C2-C3-S4 -114°; C2-C3-S4-C5 61°; C3-S4-C5-C6 152°; C5-C6-C7-C8 -150°; C6-C7-C8-O9 -6°,0.03
3,C1-C2-C3-S4 116°; C2-C3-S4-C5 168°; C3-S4-C5-C6 -156°; C5-C6-C7-C8 154°; C6-C7-C8-O9 8°,1.52
4,C1-C2-C3-S4 -115°; C2-C3-S4-C5 60°; C3-S4-C5-C6 -165°; C5-C6-C7-C8 159°; C6-C7-C8-O9 5°,1.82
5,C1-C2-C3-S4 -110°; C2-C3-S4-C5 -175°; C3-S4-C5-C6 -154°; C5-C6-C7-C8 -129°; C6-C7-C8-O9 -12°,4.72

**C#C[C@H]1CC[C@H](C(C)=O)C[C@H]1Br**

conformer,shape,energy above the lowest (kJ/mol)
1,C5-C6-C7-C8 82°; C2 on C3 equatorial; C7 on C6 equatorial; Br12 on C11 axial,0.00
2,C5-C6-C7-C8 57°; C2 on C3 axial; C7 on C6 axial; Br12 on C11 equatorial,1.30
3,C5-C6-C7-C8 81°; C2 on C3 axial; C7 on C6 axial; Br12 on C11 equatorial,2.08
4,C5-C6-C7-C8 -82°; C2 on C3 equatorial; C7 on C6 equatorial; Br12 on C11 axial,8.37
5,C5-C6-C7-C8 168°,25.55

**CC(=O)/C=C/C(=O)OCN(C)C**

conformer,shape,energy above the lowest (kJ/mol)
1,C1-C2-C4-C5 1°; C4-C5-C6-O7 -180°; C5-C6-O8-C9 -178°; C6-O8-C9-N10 99°; O8-C9-N10-C11 -69°,0.00
2,C1-C2-C4-C5 0°; C4-C5-C6-O7 -180°; C5-C6-O8-C9 180°; C6-O8-C9-N10 180°; O8-C9-N10-C11 65°,1.10
3,C1-C2-C4-C5 0°; C4-C5-C6-O7 1°; C5-C6-O8-C9 179°; C6-O8-C9-N10 -179°; O8-C9-N10-C11 -66°,1.30
4,C1-C2-C4-C5 -180°; C4-C5-C6-O7 1°; C5-C6-O8-C9 180°; C6-O8-C9-N10 -177°; O8-C9-N10-C11 -65°,1.31

**CC(=O)/C=C\C(=O)OCN(C)C**

conformer,shape,energy above the lowest (kJ/mol)
1,C1-C2-C4-C5 97°; C4-C5-C6-O7 164°; C5-C6-O8-C9 174°; C6-O8-C9-N10 -102°; O8-C9-N10-C11 66°,0.00
2,C1-C2-C4-C5 -81°; C4-C5-C6-O7 -1°; C5-C6-O8-C9 -180°; C6-O8-C9-N10 98°; O8-C9-N10-C11 62°,1.01
3,C1-C2-C4-C5 91°; C4-C5-C6-O7 175°; C5-C6-O8-C9 174°; C6-O8-C9-N10 -167°; O8-C9-N10-C11 -66°,2.28
4,C1-C2-C4-C5 -82°; C4-C5-C6-O7 2°; C5-C6-O8-C9 179°; C6-O8-C9-N10 -179°; O8-C9-N10-C11 -65°,2.53
5,C1-C2-C4-C5 -167°; C4-C5-C6-O7 -110°; C5-C6-O8-C9 -171°; C6-O8-C9-N10 167°; O8-C9-N10-C11 -64°,5.00

**C[Si](C)(C)c1ccc(CO)s1**

conformer,shape,energy above the lowest (kJ/mol)
1,C1-Si2-C5-C6 6°; C7-C8-C9-O10 -118°; C8-C9-O10-H25 49°,0.00
2,C1-Si2-C5-C6 0°; C7-C8-C9-O10 0°; C8-C9-O10-H25 -179°,7.89

**O=C(O)[C@H]1C[C@H](C2CC2)CCC1=O**

conformer,shape,energy above the lowest (kJ/mol)
1,O1-C2-O3-H14 -4°; O1-C2-C4-C5 -24°; C5-C6-C7-C8 82°,0.00
2,O1-C2-O3-H14 -170°; O1-C2-C4-C5 16°; C5-C6-C7-C8 151°; hydrogen bond O3-H···O13 1.76 Å,4.13
3,O1-C2-O3-H14 -1°; O1-C2-C4-C5 -116°; C5-C6-C7-C8 38°,4.69
4,O1-C2-O3-H14 -172°; O1-C2-C4-C5 25°; C5-C6-C7-C8 156°; hydrogen bond O3-H···O13 1.74 Å,7.69